**Reaction thermochemistry, calculated (gas phase, 298.15 K, from a machine-learned potential, ±0.03 eV)**

| reaction | ΔH (eV) | Gibbs energy of reaction (eV) |
| --- | --- | --- |
| COCC(=O)OCC#N + O -> COCC(=O)OCC(N)=O | -0.963 | -0.479 |
| COCC(=O)OCC#N + C -> C#N + CCOC(=O)COC | 0.097 | 0.079 |
| COCC(=O)OCC#N + C -> CC#N + COCC(=O)OC | -0.126 | -0.182 |
| COCC(=O)OCC#N + ClCl -> COCC(=O)OC(Cl)C#N + Cl | -1.005 | -0.977 |
| COCC(=O)OCC=O + CO -> COCC(=O)OCC(O)OC | -0.551 | -0.001 |
| COCC(=O)OCC=O + O -> COCC(=O)O + O=CCO | 0.048 | -0.021 |
| COCC(=O)OCC=O + CN -> CN=CCOC(=O)COC + O | -0.212 | -0.175 |
| COCC(=O)OCC=O + [H][H] -> COCC(=O)OCCO | -0.857 | -0.474 |
| COCC(=O)OCCN + C -> CC(=O)OCCN + COC | 0.076 | -0.023 |
| COCC(=O)OCCN + C -> CCOC(=O)COC + CN | 0.193 | 0.104 |
| COCC(=O)OCCN + O -> COCC(=O)O + NCCO | 0.114 | 0.058 |
| COCC(=O)OCCN + ClCl -> COC(Cl)C(=O)OCCN + Cl | -1.290 | -1.250 |
| COCC(=O)OCCO + C -> CCOC + O=COCCO | 0.267 | 0.177 |
| COCC(=O)OCCO -> COCC(=O)OCC=O + [H][H] | 0.857 | 0.474 |
| COCC(=O)OCCO + C -> CCOC(=O)COC + CO | 0.243 | 0.132 |
| COCC(=O)OCCO + ClCl -> COCC(=O)OCC(O)Cl + Cl | -1.459 | -1.421 |
| COCC(=O)OCF + C -> CC(=O)OCF + COC | 0.076 | -0.012 |
| COCC(=O)OCF + ClCl -> O=C(COCCl)OCF + Cl | -1.388 | -1.352 |
| COCC(=O)OCF + O -> COCC(=O)O + OCF | -0.003 | -0.064 |
| COCC(=O)OCF + ClCl -> COC(Cl)C(=O)OCF + Cl | -1.201 | -1.186 |
| COCOC(=O)CC#N + C -> C#N + CCC(=O)OCOC | 0.218 | 0.201 |
| COCOC(=O)CC#N + ClCl -> COCOC(=O)C(Cl)C#N + Cl | -0.850 | -0.821 |
| COCOC(=O)CC#N + O -> COCO + N#CCC(=O)O | 0.087 | 0.028 |
| COCOC(=O)CC#N + O -> COCOC(=O)CC(N)=O | -0.913 | -0.411 |
| COCOC(=O)CC=O + CN -> CN=CCC(=O)OCOC + O | -0.255 | -0.217 |
| COCOC(=O)CC=O + O -> COCOC(=O)CC(O)O | -0.476 | 0.038 |
| COCOC(=O)CC=O + ClCl -> COCOC(=O)C(Cl)C=O + Cl | -1.028 | -1.015 |
| COCOC(=O)CC=O + CO -> COCOC(=O)CC(O)OC | -0.670 | -0.097 |
| COCOC(=O)CCO + ClCl -> COCOC(=O)CC(O)Cl + Cl | -1.454 | -1.402 |
| COCOC(=O)CCO -> COCOC(=O)CC=O + [H][H] | 0.926 | 0.537 |
| COCOC(=O)CCO + O -> COCO + O=C(O)CCO | 0.044 | -0.016 |
| COCOC(=O)CCO -> C=CC(=O)OCOC + O | 0.474 | -0.010 |
| COCOC(=O)CF + ClCl -> COCOC(=O)C(F)Cl + Cl | -1.170 | -1.136 |
| COCOC(=O)CF + C -> CCF + COCOC=O | 0.185 | 0.101 |
| COCOC(=O)CF + C -> CF + COCOC(C)=O | 0.031 | -0.051 |
| COCOC(=O)CF + O -> COCO + O=C(O)CF | 0.058 | 0.003 |
| COCOC(=O)CO + ClCl -> COC(Cl)OC(=O)CO + Cl | -1.330 | -1.311 |
| COCOC(=O)CO -> COCOC(=O)C=O + [H][H] | 1.128 | 0.739 |
| COCOC(=O)CO + C -> CO + COCOC(C)=O | 0.247 | 0.126 |
| COCOC(=O)CO + O -> COCO + O=C(O)CO | 0.052 | -0.001 |
| COCOC(=O)CS + C -> CCS + COCOC=O | 0.315 | 0.236 |
| COCOC(=O)CS + O -> COCO + O=C(O)CS | 0.036 | -0.019 |
| COCOC(=O)CS + ClCl -> O=C(CS)OCOCCl + Cl | -1.379 | -1.327 |
| COCOC(=O)CS + ClCl -> COCOC(=O)C(S)Cl + Cl | -1.118 | -1.060 |
| COCOC(=O)CSC + C -> COCOC(C)=O + CSC | 0.122 | 0.000 |
| COCOC(=O)CSC + OO -> COCOC(=O)CS(C)=O + O | -2.225 | -2.145 |
| COCOC(=O)CSC + O -> COCO + CSCC(=O)O | 0.087 | 0.017 |
| COCOC(=O)CSC + ClCl -> COCOC(=O)CSCCl + Cl | -1.142 | -1.105 |